Distorted molecules: calculated positions (Å) and forces (eV/Å, ±0.009); atoms in the order of the SMILES, hydrogens last

**C#CC[C@@](N)(O)OC**

Energy above the relaxed shape: 3.421 eV

Positions:
C1 2.561 -2.203 -0.646
C2 1.454 -1.666 -0.870
C3 0.149 -0.909 -1.047
C4 -0.217 0.085 0.016
N5 -0.019 -0.202 1.371
O6 0.878 1.048 -0.299
O7 -1.447 0.590 -0.364
C8 -1.697 1.642 0.333
H9 3.467 -2.798 -0.445
H10 0.040 -0.576 -2.244
H11 -0.639 -1.843 -1.122
H12 0.944 -0.678 1.519
H13 -0.641 -0.751 1.607
H14 0.994 1.724 0.367
H15 -2.951 1.960 0.038
H16 -1.674 1.666 1.388
H17 -1.307 2.548 -0.066

Forces:
C1 -2.335 0.717 -0.373
C2 2.098 -0.133 0.762
C3 -1.127 -4.963 -3.924
C4 3.995 2.024 -2.883
N5 8.547 4.759 -1.980
O6 -0.822 -0.277 -0.406
O7 1.742 -4.602 -0.703
C8 -7.260 6.329 0.046
H9 -1.113 0.803 -0.314
H10 0.526 -0.081 3.533
H11 1.408 2.279 0.670
H12 -2.262 1.235 -0.583
H13 -7.722 -7.001 3.640
H14 -0.367 -0.084 0.482
H15 3.171 -1.068 1.135
H16 0.336 -0.646 1.111
H17 1.186 0.711 -0.212

Bond to hydrogen, length, relaxed length, force on H away from its neighbour:
C1–H9 1.102 1.062 -1.405
C3–H10 1.247 1.090 -3.458
C3–H11 1.224 1.089 -2.686
N5–H12 1.084 1.013 -2.631
N5–H13 0.863 1.012 11.021
O6–H14 0.956 0.962 0.232
C8–H15 1.327 1.085 -3.505
C8–H16 1.056 1.090 1.103
C8–H17 1.064 1.090 1.120

**O=C(Cc1ccccc1)C(=O)c1ccccc1**

Energy above the relaxed shape: 1.998 eV

Positions:
O1 -1.518 2.458 -0.064
C2 -1.708 1.232 -0.061
C3 -2.262 0.576 -1.209
C4 -1.264 -0.358 -1.841
C5 -1.152 -1.684 -1.571
C6 -0.122 -2.494 -2.065
C7 0.858 -1.837 -2.912
C8 0.737 -0.512 -3.262
C9 -0.304 0.252 -2.752
C10 -1.298 0.394 1.151
O11 -2.159 -0.477 1.485
C12 -0.023 0.687 1.907
C13 1.046 1.407 1.332
C14 2.244 1.508 1.896
C15 2.451 0.845 3.156
C16 1.343 0.016 3.634
C17 0.191 -0.070 3.099
H18 -2.729 1.346 -1.910
H19 -3.130 -0.030 -0.865
H20 -1.717 -2.053 -0.818
H21 0.115 -3.472 -1.832
H22 1.629 -2.388 -3.344
H23 1.394 -0.015 -3.897
H24 -0.389 1.339 -2.969
H25 0.853 1.885 0.367
H26 2.911 2.206 1.556
H27 3.321 0.888 3.699
H28 1.600 -0.533 4.601
H29 -0.657 -0.781 3.454

Forces:
O1 -0.231 -1.637 0.531
C2 1.759 3.101 0.935
C3 -2.981 -1.232 -1.682
C4 1.762 2.671 -2.428
C5 1.891 -0.850 -0.603
C6 1.834 3.969 -2.220
C7 -2.386 -0.861 1.198
C8 -1.614 0.401 1.022
C9 -1.309 -0.171 1.299
C10 -1.858 -1.333 0.923
O11 2.550 2.077 -0.518
C12 -0.517 -1.295 -0.552
C13 -3.919 -0.302 -1.964
C14 1.267 -1.555 4.612
C15 -4.135 -0.566 -2.681
C16 7.942 0.407 4.707
C17 -6.612 -0.908 -3.157
H18 1.092 -0.963 0.771
H19 0.489 0.207 -0.081
H20 -2.134 -1.302 1.992
H21 -0.307 -1.839 0.736
H22 1.203 -0.973 -0.405
H23 1.305 0.411 -1.033
H24 0.058 -0.954 0.107
H25 0.051 -0.013 0.407
H26 1.866 1.188 -1.014
H27 1.856 0.172 1.040
H28 -0.553 0.626 -1.381
H29 1.629 1.524 -0.561

Bond to hydrogen, length, relaxed length, force on H away from its neighbour:
C3–H18 1.141 1.087 -1.570
C3–H19 1.113 1.089 -0.519
C5–H20 1.011 1.082 3.151
C6–H21 1.033 1.081 1.837
C7–H22 1.041 1.080 1.573
C8–H23 1.040 1.080 1.651
C9–H24 1.112 1.082 -0.958
C13–H25 1.094 1.080 -0.374
C14–H26 1.024 1.079 2.363
C15–H27 1.026 1.080 2.130
C16–H28 1.141 1.081 -1.596
C17–H29 1.162 1.081 -2.292

**CC(=O)O/C=C\N(C)CC(C)(C)C**

Energy above the relaxed shape: 5.917 eV

Positions:
C1 -0.032 -4.770 2.078
C2 0.265 -4.224 0.729
O3 0.362 -4.907 -0.431
O4 0.246 -2.954 0.577
C5 0.579 -2.271 -0.680
C6 0.506 -0.948 -0.895
N7 0.463 0.122 0.233
C8 0.634 -0.224 1.497
C9 0.933 1.371 -0.250
C10 -0.350 2.232 -0.763
C11 0.154 3.616 -1.235
C12 -1.137 1.802 -1.937
C13 -1.205 2.555 0.521
H14 -0.203 -5.792 1.988
H15 0.615 -4.277 2.659
H16 -0.936 -4.433 2.359
H17 0.664 -2.930 -1.407
H18 0.809 -0.591 -1.733
H19 0.443 0.814 2.120
H20 -0.122 -1.009 1.828
H21 1.703 -0.391 1.752
H22 1.491 1.297 -1.221
H23 1.466 1.801 0.433
H24 -0.582 4.371 -1.494
H25 0.889 4.119 -0.376
H26 0.853 3.595 -1.961
H27 -0.529 1.599 -2.753
H28 -1.979 2.337 -2.189
H29 -1.412 0.805 -1.448
H30 -0.762 3.001 1.295
H31 -2.106 3.182 0.218
H32 -1.517 1.430 0.808

Forces:
C1 0.098 -0.121 -3.737
C2 -0.485 -4.572 -8.414
O3 -0.109 1.781 5.995
O4 0.601 4.663 0.485
C5 -1.519 1.186 3.734
C6 -0.741 -0.641 9.720
N7 -1.204 -2.385 -8.489
C8 -0.060 1.374 6.152
C9 -4.914 -1.564 -6.738
C10 1.950 5.236 2.379
C11 1.515 1.630 5.149
C12 0.393 -5.056 3.475
C13 -3.620 -4.704 -4.360
H14 0.996 -1.857 0.373
H15 2.819 0.569 2.925
H16 -3.347 1.657 0.794
H17 0.522 -2.861 -3.307
H18 1.441 2.157 -5.385
H19 0.022 -2.554 -0.949
H20 1.462 1.016 -0.102
H21 -0.392 -0.892 0.252
H22 0.254 -0.298 1.027
H23 2.909 3.115 3.876
H24 -0.370 -0.260 0.172
H25 -2.053 -0.931 -1.582
H26 2.042 -0.572 -3.084
H27 1.075 -0.248 -1.621
H28 -1.700 1.400 -0.212
H29 -0.755 0.464 -1.708
H30 2.270 1.653 2.769
H31 0.898 -1.025 0.446
H32 0.004 2.643 -0.034

Bond to hydrogen, length, relaxed length, force on H away from its neighbour:
C1–H14 1.040 1.084 1.629
C1–H15 1.000 1.088 3.805
C1–H16 1.005 1.087 3.789
C5–H17 0.985 1.075 4.400
C6–H18 0.960 1.081 5.958
C8–H19 1.226 1.087 -2.649
C8–H20 1.139 1.083 -1.700
C8–H21 1.112 1.096 -0.185
C9–H22 1.122 1.094 -0.743
C9–H23 0.967 1.094 5.725
C11–H24 1.086 1.090 0.029
C11–H25 1.237 1.092 -2.696
C11–H26 1.008 1.092 3.649
C12–H27 1.038 1.093 1.953
C12–H28 1.029 1.091 2.171
C12–H29 1.144 1.090 -0.953
C13–H30 0.997 1.092 3.897
C13–H31 1.139 1.091 -1.394
C13–H32 1.202 1.090 -2.482

**C#CCCC[C@@H](Br)C(=O)OC**

Energy above the relaxed shape: 11.143 eV

Positions:
C1 0.336 3.412 1.039
C2 0.440 2.831 -0.235
C3 0.803 2.162 -1.324
C4 1.648 1.134 -1.285
C5 1.402 -0.183 -0.308
C6 -0.101 -0.674 -0.467
Br7 -0.515 -1.417 -2.287
C8 -0.476 -1.534 0.466
O9 0.157 -2.359 0.985
O10 -1.771 -1.760 0.655
C11 -1.901 -2.971 1.507
H12 -0.018 3.932 2.010
H13 -0.238 1.733 -1.944
H14 1.310 2.910 -2.128
H15 1.729 0.567 -2.049
H16 2.663 1.211 -0.926
H17 1.996 -1.088 -0.312
H18 1.383 0.300 0.784
H19 -0.959 0.396 -0.375
H20 -1.841 -2.807 2.670
H21 -3.294 -2.922 1.840
H22 -1.795 -3.669 1.122

Forces:
C1 0.102 -3.339 -7.421
C2 -2.360 7.206 14.563
C3 -4.487 3.169 -8.246
C4 5.642 -7.181 6.724
C5 -4.093 2.802 2.285
C6 0.597 9.211 -4.850
Br7 0.368 0.335 0.893
C8 -4.941 -4.952 2.687
O9 6.152 -2.594 2.302
O10 -2.519 -0.078 1.042
C11 -9.692 22.530 14.170
H12 0.760 -1.185 -2.380
H13 2.453 1.400 1.530
H14 -1.424 -1.174 1.489
H15 0.470 -2.610 -6.399
H16 0.515 1.522 -0.215
H17 0.767 0.420 -0.511
H18 0.218 -1.373 -1.967
H19 2.711 -3.224 -0.337
H20 1.619 -0.431 -2.647
H21 3.303 -0.280 -1.874
H22 3.840 -20.175 -10.836

Bond to hydrogen, length, relaxed length, force on H away from its neighbour:
C1–H12 1.157 1.062 -2.763
C3–H13 1.285 1.091 -3.192
C3–H14 1.210 1.091 -2.313
C4–H15 0.955 1.089 6.710
C4–H16 1.079 1.090 0.521
C5–H17 1.083 1.090 0.072
C5–H18 1.194 1.093 -2.357
C6–H19 1.375 1.085 -4.224
C11–H20 1.176 1.087 -2.595
C11–H21 1.433 1.084 -3.656
C11–H22 0.804 1.087 23.206